Distorted molecules, calculated forces (eV/Å, ±0.009) and positions (Å). Atoms in the order of the SMILES, hydrogens last

**ClC#CCc1ccco1**

Energy above the relaxed shape: 1.249 eV

{"atoms": ["Cl", "C", "C", "C", "C", "C", "C", "C", "O", "H", "H", "H", "H", "H"],
 "forces": [[-1.111, 0.327, -0.704], [3.513, -0.745, 2.463], [-4.842, 1.112, -3.549], [4.574, -2.311, 0.192], [1.163, 1.661, -0.854], [-3.105, -8.538, -0.657], [0.146, 2.663, 0.688], [-0.942, 5.163, 2.25], [-0.353, -0.671, 0.228], [-0.121, -0.167, 0.886], [-1.282, 1.693, 0.581], [-0.297, 1.482, 0.305], [2.864, 0.799, -0.948], [-0.207, -2.467, -0.884]],
 "positions": [[-4.316, -0.106, -1.727], [-3.011, -0.582, -0.934], [-2.008, -0.819, -0.247], [-0.869, -1.183, 0.443], [0.307, -0.248, 0.298], [1.573, -0.221, -0.315], [2.167, 0.936, -0.16], [1.276, 1.684, 0.469], [0.138, 1.047, 0.75], [-1.08, -1.304, 1.481], [-0.393, -2.205, 0.086], [1.973, -1.194, -0.726], [3.083, 1.254, -0.422], [1.337, 2.789, 0.851]]}

**C=C[C@H](OC(=O)CBr)[S@@](C)=O**

Energy above the relaxed shape: 0.248 eV

{"atoms": ["C", "C", "C", "O", "C", "O", "C", "Br", "S", "C", "O", "H", "H", "H", "H", "H", "H", "H", "H", "H"],
 "forces": [[0.859, -0.204, 1.023], [-0.602, 2.326, -1.088], [-0.603, -1.758, 0.496], [-0.278, 0.261, -0.186], [-1.019, -1.081, 0.209], [0.928, 1.201, 0.009], [-1.193, -0.032, 1.049], [-0.003, -0.62, -0.586], [1.37, 0.811, 0.74], [-0.568, -1.3, -1.767], [-0.686, 0.115, -0.664], [-0.18, -0.237, -0.091], [-0.062, -0.169, -0.115], [-0.156, -1.431, -0.042], [0.541, 1.024, -0.006], [1.02, 0.141, 0.219], [0.442, 0.419, -0.702], [-0.163, 0.465, 0.231], [0.542, 0.017, 0.558], [-0.192, 0.052, 0.713]],
 "positions": [[-1.318, 1.688, -2.266], [-0.889, 0.618, -1.552], [-0.029, 0.765, -0.371], [0.738, -0.423, -0.182], [1.983, -0.231, 0.322], [2.524, 0.817, 0.365], [2.518, -1.511, 0.889], [2.379, -2.984, -0.291], [-1.027, 0.929, 1.216], [-2.052, -0.469, 1.029], [-0.035, 0.598, 2.297], [-1.964, 1.62, -3.12], [-0.987, 2.687, -1.988], [-1.254, -0.317, -1.849], [0.614, 1.602, -0.391], [3.53, -1.385, 1.156], [1.919, -1.785, 1.79], [-1.46, -1.374, 0.8], [-2.775, -0.301, 0.196], [-2.618, -0.616, 1.922]]}

**CC(=O)[C@](O)(C#N)CCC(=O)O**

Energy above the relaxed shape: 10.141 eV

{"atoms": ["C", "C", "O", "C", "O", "C", "N", "C", "C", "C", "O", "O", "H", "H", "H", "H", "H", "H", "H", "H", "H"],
 "forces": [[1.569, -5.341, -3.978], [4.244, 0.761, 2.435], [-4.576, 1.982, -0.648], [7.401, -9.688, -2.91], [-7.235, 9.805, 6.153], [-14.936, -4.997, 3.118], [12.47, 3.691, -3.837], [3.963, 0.723, -8.724], [-6.738, -0.856, -3.128], [16.993, -2.276, -6.253], [-5.04, 4.296, 3.783], [-8.169, -0.474, 5.115], [-2.327, 1.665, -1.54], [2.427, 1.177, 3.043], [0.249, 0.035, -0.019], [0.023, -0.214, -0.823], [-1.138, 1.391, 2.623], [1.921, 0.702, 2.393], [0.26, 2.025, 2.055], [-0.574, -2.196, 3.062], [-0.786, -2.209, -1.921]],
 "positions": [[0.653, -0.185, -2.009], [-0.117, 0.659, -1.219], [-1.066, 1.22, -1.581], [0.588, 1.253, 0.079], [-0.113, 2.069, 0.548], [2.141, 1.79, -0.093], [3.117, 2.072, -0.43], [0.758, -0.054, 1.276], [-0.44, -0.395, 1.817], [-1.571, -1.285, 0.693], [-0.665, -2.105, -0.256], [-2.569, -1.763, 1.044], [1.433, -0.925, -1.448], [-0.105, -0.724, -2.928], [1.259, 0.501, -2.604], [-0.911, 2.337, 0.081], [1.306, -0.844, 0.54], [1.373, 0.551, 1.814], [-1.282, 0.252, 1.758], [-0.33, -1.079, 2.54], [-2.952, -2.407, 0.513]]}